Calculated bond lengths and angles of C1CC[C@@H]2C[C@@H]3CCCO[C@@H]3[C@H]2CC1 (gas phase, atoms numbered as in the SMILES, hydrogens last)

bond: length (Å)
C1-C2: 1.533
C2-C3: 1.533
C3-C4: 1.521
C4-C5: 1.529
C5-C6: 1.527
C6-C7: 1.525
C7-C8: 1.524
C8-C9: 1.516
C9-O10: 1.416
O10-C11: 1.425
C11-C12: 1.536
C12-C13: 1.524
C13-C14: 1.527
C14-C1: 1.531
C12-C4: 1.546
C11-C6: 1.533

angle: value (degrees)
C2-C1-C14: 113.8
C1-C2-C3: 115.5
C2-C3-C4: 114.3
C3-C4-C5: 115.2
C3-C4-C12: 115.0
C5-C4-C12: 104.7
C4-C5-C6: 102.1
C5-C6-C7: 117.5
C5-C6-C11: 102.0
C7-C6-C11: 113.4
C6-C7-C8: 111.7
C7-C8-C9: 109.3
C8-C9-O10: 110.7
C9-O10-C11: 112.4